**Conformers of CS[C@H]1CCN([N+](=O)[O-])C(=O)C1, calculated (gas phase, atoms numbered as in the SMILES, hydrogens last, ±0.4 kJ/mol)**

{"conformer": "1", "shape": "C1-S2-C3-C4 177°; C5-N6-N7-O8 -164°", "relative_energy_kj_per_mol": 0.00}
{"conformer": "2", "shape": "C1-S2-C3-C4 61°; C5-N6-N7-O8 14°", "relative_energy_kj_per_mol": 1.10}
{"conformer": "3", "shape": "C1-S2-C3-C4 70°; C5-N6-N7-O8 164°", "relative_energy_kj_per_mol": 1.13}
{"conformer": "4", "shape": "C1-S2-C3-C4 -63°; C5-N6-N7-O8 164°", "relative_energy_kj_per_mol": 3.19}
{"conformer": "5", "shape": "C1-S2-C3-C4 -92°; C5-N6-N7-O8 -159°", "relative_energy_kj_per_mol": 6.96}